# Conformers (computed, gas phase, atoms numbered as in the SMILES, hydrogens last, machine-learned potential, ±0.4 kJ/mol)

## CC[C@H]1[C@@H]2CCC[C@H](C#Cc3ccc4nnccc4c3)[C@@H]12

conformer,shape,ΔE (kJ/mol)
1,C1-C2-C3-C4 -150°,0.0
2,C1-C2-C3-C4 -150°,0.1
3,C1-C2-C3-C4 -152°,0.2
4,C1-C2-C3-C4 -150°,0.2
5,C1-C2-C3-C4 82°,0.2

## NS(=O)(=O)c1cccc(C(=O)Nc2ncc3ccccc3n2)c1

conformer,shape,ΔE (kJ/mol)
1,H24-N1-S2-O3 10°; N1-S2-C5-C6 -83°; C8-C9-C10-O11 -34°; C9-C10-N12-C13 -31°; C10-N12-C13-N14 180°,0.0
2,H24-N1-S2-O3 135°; N1-S2-C5-C6 100°; C8-C9-C10-O11 -33°; C9-C10-N12-C13 -29°; C10-N12-C13-N14 -11°,3.4
3,H24-N1-S2-O3 3°; N1-S2-C5-C6 88°; C8-C9-C10-O11 -23°; C9-C10-N12-C13 178°; C10-N12-C13-N14 164°,5.3
4,H24-N1-S2-O3 -1°; N1-S2-C5-C6 -91°; C8-C9-C10-O11 -138°; C9-C10-N12-C13 37°; C10-N12-C13-N14 177°,5.8

## CC(C)(C)c1ccc(F)c(S)c1

conformer,shape,ΔE (kJ/mol)
1,C1-C2-C5-C6 -180°; C8-C10-S11-H24 -1°,0.0
2,C1-C2-C5-C6 0°; C8-C10-S11-H24 1°,0.1

## C1C[C@H]2C[C@H]3OCC[C@@H]3C[C@H]2C1

conformer,shape,ΔE (kJ/mol)
1,C2 on C3 equatorial; O6 on C5 equatorial; C8 on C9 equatorial; C12 on C11 axial,0.0
2,C2 on C3 equatorial; O6 on C5 equatorial; C8 on C9 equatorial; C12 on C11 axial,0.0
3,differs in other angles,23.8